Computed conformers (gas phase, atoms numbered as in the SMILES, hydrogens last, ±0.4 kJ/mol)

COC(=O)/C=C/C=N\C=O:

conformer,shape,energy above the lowest (kJ/mol)
1,C1-O2-C3-O4 0°; O2-C3-C5-C6 178°; C5-C6-C7-N8 -179°; C7-N8-C9-O10 -70°,0.0
2,C1-O2-C3-O4 -1°; O2-C3-C5-C6 -2°; C5-C6-C7-N8 -178°; C7-N8-C9-O10 -68°,1.1
3,C1-O2-C3-O4 0°; O2-C3-C5-C6 -179°; C5-C6-C7-N8 35°; C7-N8-C9-O10 -91°,10.0

COC(=O)/C=C\C=N\C=O:

conformer,shape,energy above the lowest (kJ/mol)
1,C1-O2-C3-O4 0°; O2-C3-C5-C6 177°; C5-C6-C7-N8 177°; C7-N8-C9-O10 -55°,0.0
2,C1-O2-C3-O4 0°; O2-C3-C5-C6 180°; C5-C6-C7-N8 180°; C7-N8-C9-O10 -179°,3.7
3,C1-O2-C3-O4 -1°; O2-C3-C5-C6 -3°; C5-C6-C7-N8 180°; C7-N8-C9-O10 -50°,5.6
4,C1-O2-C3-O4 -2°; O2-C3-C5-C6 -149°; C5-C6-C7-N8 52°; C7-N8-C9-O10 -55°,23.9